Bonds broken and formed (calculated, isolated molecules, 298.15 K, bond dissociation enthalpies in kJ/mol, from a machine-learned potential, ±3 kJ/mol)

COC(=S)Cc1ccc([N+](=O)[O-])cc1 + N (ammonia) -> CON + O=[N+]([O-])c1ccc(CC=S)cc1; broken O-C in COC(=S)Cc1ccc([N+](=O)[O-])cc1 406.2, N-H in N (ammonia) 448.6; formed O-N in CON 231.3, C-H in O=[N+]([O-])c1ccc(CC=S)cc1 387.1; ΔH 854.8 - 618.4 = 236.4 kJ/mol

C=CCNS(=O)(=O)c1cccc(C)c1 + CCl (chloromethane) -> C (methane) + C=CC(Cl)NS(=O)(=O)c1cccc(C)c1; broken H-C in C=CCNS(=O)(=O)c1cccc(C)c1 338.1, C-Cl in CCl (chloromethane) 349.7; formed H-C in C (methane) 438.0, C-Cl in C=CC(Cl)NS(=O)(=O)c1cccc(C)c1 278.0; ΔH 687.8 - 716.0 = -28.2 kJ/mol

NCC(O)=CC(=O)CCCl + O (water) -> NCC(O)=CO + O=CCCCl; broken C-C in NCC(O)=CC(=O)CCCl 457.3, O-H in O (water) 496.4; formed C-O in NCC(O)=CO 465.9, C-H in O=CCCCl 375.1; ΔH 953.7 - 841.0 = 112.7 kJ/mol

CC(=O)c1cccnc1C(=O)OO + ClCl (chlorine) -> O=C(CCl)c1cccnc1C(=O)OO + Cl (hydrogen chloride); broken C-H in CC(=O)c1cccnc1C(=O)OO 400.4, Cl-Cl in ClCl (chlorine) 242.0; formed C-Cl in O=C(CCl)c1cccnc1C(=O)OO 318.9, H-Cl in Cl (hydrogen chloride) 431.1; ΔH 642.4 - 750.0 = -107.6 kJ/mol

O=C1NC(C2CO2)C1c1cccs1 + O (water) -> OC1CO1 (hydroxyoxirane) + O=C1NCC1c1cccs1; broken C-C in O=C1NC(C2CO2)C1c1cccs1 406.2, O-H in O (water) 496.4; formed C-O in OC1CO1 (hydroxyoxirane) 441.5, C-H in O=C1NCC1c1cccs1 413.8; ΔH 902.6 - 855.3 = 47.3 kJ/mol

CS(=O)(=O)CCc1cccc(O)c1 + CCl (chloromethane) -> CCc1cccc(O)c1 + CS(=O)(=O)CCl; broken C-C in CS(=O)(=O)CCc1cccc(O)c1 343.9, C-Cl in CCl (chloromethane) 349.7; formed C-C in CCc1cccc(O)c1 324.3, C-Cl in CS(=O)(=O)CCl 344.8; ΔH 693.6 - 669.1 = 24.5 kJ/mol